**Calculated conformers (gas phase, atoms numbered as in the SMILES, hydrogens last, ±0.1 kcal/mol)**

**C[Si](C)(C)/C=C/C=C\C=C\[Si](C)(C)C**

conformer,shape,energy above the lowest (kcal/mol)
1,C1-Si2-C5-C6 -121°; C5-C6-C7-C8 -179°; C7-C8-C9-C10 180°; C9-C10-Si11-C12 121°,0.00
2,C1-Si2-C5-C6 120°; C5-C6-C7-C8 179°; C7-C8-C9-C10 -178°; C9-C10-Si11-C12 -117°,0.02
3,C1-Si2-C5-C6 -2°; C5-C6-C7-C8 41°; C7-C8-C9-C10 -173°; C9-C10-Si11-C12 -2°,2.94
4,C1-Si2-C5-C6 -118°; C5-C6-C7-C8 -172°; C7-C8-C9-C10 42°; C9-C10-Si11-C12 118°,2.96
5,C1-Si2-C5-C6 -115°; C5-C6-C7-C8 -40°; C7-C8-C9-C10 173°; C9-C10-Si11-C12 -118°,2.97

**C[Si](C)(C)\C=C/C=C/C=C/[Si](C)(C)C**

conformer,shape,energy above the lowest (kcal/mol)
1,C1-Si2-C5-C6 -61°; C5-C6-C7-C8 179°; C7-C8-C9-C10 179°; C9-C10-Si11-C12 0°,0.00
2,C1-Si2-C5-C6 -63°; C5-C6-C7-C8 -178°; C7-C8-C9-C10 -178°; C9-C10-Si11-C12 -114°,0.04
3,C1-Si2-C5-C6 -180°; C5-C6-C7-C8 180°; C7-C8-C9-C10 180°; C9-C10-Si11-C12 -178°,1.13
4,C1-Si2-C5-C6 179°; C5-C6-C7-C8 -178°; C7-C8-C9-C10 28°; C9-C10-Si11-C12 -116°,2.98
5,C1-Si2-C5-C6 -28°; C5-C6-C7-C8 -41°; C7-C8-C9-C10 -179°; C9-C10-Si11-C12 -123°,3.56

**C[Si](C)(C)\C=C/C=C/C=C\[Si](C)(C)C**

conformer,shape,energy above the lowest (kcal/mol)
1,C1-Si2-C5-C6 179°; C5-C6-C7-C8 -179°; C7-C8-C9-C10 -179°; C9-C10-Si11-C12 179°,0.00
2,C1-Si2-C5-C6 -62°; C5-C6-C7-C8 -180°; C7-C8-C9-C10 180°; C9-C10-Si11-C12 20°,0.56
3,C1-Si2-C5-C6 -29°; C5-C6-C7-C8 -40°; C7-C8-C9-C10 178°; C9-C10-Si11-C12 -170°,2.92

**C[Si](C)(C)/C=C/C=C/C=C/c1ccc(F)cc1**

conformer,shape,energy above the lowest (kcal/mol)
1,C1-Si2-C5-C6 -122°; C5-C6-C7-C8 180°; C7-C8-C9-C10 -180°; C9-C10-C11-C12 -2°,0.00
2,C1-Si2-C5-C6 -117°; C5-C6-C7-C8 23°; C7-C8-C9-C10 -179°; C9-C10-C11-C12 -179°,3.13
3,C1-Si2-C5-C6 3°; C5-C6-C7-C8 -178°; C7-C8-C9-C10 -15°; C9-C10-C11-C12 179°,3.40
4,C1-Si2-C5-C6 3°; C5-C6-C7-C8 -24°; C7-C8-C9-C10 -26°; C9-C10-C11-C12 172°,6.41

**C[Si](C)(C)/C=C/C=C\C=C\c1ccc(F)cc1**

conformer,shape,energy above the lowest (kcal/mol)
1,C1-Si2-C5-C6 1°; C5-C6-C7-C8 -179°; C7-C8-C9-C10 179°; C9-C10-C11-C12 -7°,0.00
2,C1-Si2-C5-C6 -118°; C5-C6-C7-C8 -40°; C7-C8-C9-C10 175°; C9-C10-C11-C12 177°,2.86
3,C1-Si2-C5-C6 7°; C5-C6-C7-C8 173°; C7-C8-C9-C10 -38°; C9-C10-C11-C12 -11°,3.31

**C[Si](C)(C)/C=C/C=C/C=C/c1ccco1**

conformer,shape,energy above the lowest (kcal/mol)
1,C1-Si2-C5-C6 -121°; C5-C6-C7-C8 180°; C7-C8-C9-C10 -180°; C9-C10-C11-C12 180°,0.00
2,C1-Si2-C5-C6 -123°; C5-C6-C7-C8 179°; C7-C8-C9-C10 178°; C9-C10-C11-C12 -4°,1.22
3,C1-Si2-C5-C6 59°; C5-C6-C7-C8 -180°; C7-C8-C9-C10 -180°; C9-C10-C11-C12 0°,2.33
4,C1-Si2-C5-C6 -121°; C5-C6-C7-C8 22°; C7-C8-C9-C10 -179°; C9-C10-C11-C12 -180°,3.12
5,C1-Si2-C5-C6 -119°; C5-C6-C7-C8 180°; C7-C8-C9-C10 18°; C9-C10-C11-C12 -178°,3.26